## Torsional profiles (computed, isolated molecules, the rest relaxed at each angle, atoms numbered as in the SMILES, hydrogens last, machine-learned potential, ±0.1 kcal/mol)

### CC[C@@H]1CCC1=O

C1-C2-C3-C4 angle (degrees): energy (kcal/mol)
- 0: 3.1
- 60: 0.5
- 120: 4.0
- 180: 0.0
- 240: 2.4
- 300: 0.2

### CS(=O)(=O)CC1CCC1

S2-C5-C6-C7 angle (degrees): energy (kcal/mol)
- 0: 3.5
- 60: 0.2
- 120: 2.5
- 180: 0.0
- 240: 2.5
- 300: 0.2

### C[Si](C)(C)[C@@H]1NC(=O)NC1=O

C1-Si2-C5-N6 angle (degrees): energy (kcal/mol)
- 0: 2.4
- 60: 0.0
- 120: 2.4
- 180: 0.0
- 240: 2.4
- 300: 0.0

### C=Cc1cccc([SiH3])c1

C1-C2-C3-C4 angle (degrees): energy (kcal/mol)
- 0: 0.0
- 60: 2.1
- 120: 2.0
- 180: 0.1
- 240: 2.0
- 300: 2.1

### C[C@@H](F)C(=O)O

C1-C2-C4-O5 angle (degrees): energy (kcal/mol)
- 0: 0.9
- 60: 0.0
- 120: 0.9
- 180: 2.4
- 240: 0.1
- 300: 1.1

### CC(=O)c1ccno1

C1-C2-C4-C5 angle (degrees): energy (kcal/mol)
- 0: 2.3
- 60: 5.6
- 120: 4.0
- 180: 0.0
- 240: 4.0
- 300: 5.6